**Geometry (calculated, isolated molecules, Å, at the energy minimum)**

28
C11H15NO
C -1.910 -1.940 0.785
O -0.132 0.080 -0.460
C 2.940 2.068 -0.931
C 0.752 1.090 -0.685
H 2.613 0.010 -0.450
H -0.895 2.414 -0.987
H 4.015 1.953 -0.913
H 3.008 4.155 -1.423
C -0.755 -2.188 -0.151
H 1.188 -1.476 -0.696
C -1.994 -2.589 1.950
H -1.245 -3.313 2.243
H -0.333 -3.173 0.042
H -2.817 -2.415 2.630
H 0.147 -1.021 1.982
C 0.183 2.333 -0.972
N 0.896 -1.180 1.321
H 1.605 -0.474 1.453
C -2.952 -0.951 0.352
C 0.990 3.426 -1.238
H -2.506 0.028 0.182
C 2.378 3.301 -1.218
H -3.741 -0.862 1.096
C 0.388 -1.188 -0.014
H -1.098 -2.159 -1.186
H -3.400 -1.264 -0.592
H 0.535 4.380 -1.460
C 2.140 0.957 -0.661

Structure: C=C(C)C[C@H](N)Oc1ccccc1

19
C6H8F3NO
H 1.756 -1.472 1.075
C -0.443 -0.271 1.167
C 1.419 -1.387 0.043
H -0.485 -0.922 -0.763
N 0.051 -0.921 0.086
H -2.564 -0.627 0.957
O 0.173 -0.116 2.203
C -1.882 0.218 1.045
F -2.041 0.501 -1.302
H -2.112 0.762 1.956
H 1.033 1.100 -1.153
F -1.299 2.165 -0.152
C 2.349 -0.493 -0.726
H 2.758 1.271 -1.786
C 2.026 0.685 -1.251
H 3.358 -0.874 -0.835
F -3.385 1.634 -0.059
H 1.435 -2.389 -0.388
C -2.148 1.136 -0.117

Structure: C=CCNC(=O)CC(F)(F)F

17
C5H6N2O4
H 2.170 1.539 0.339
H -1.783 -1.421 -3.982
O 0.639 -0.917 2.964
H 3.036 1.158 2.560
O -2.158 0.357 -0.774
C 1.614 0.883 0.997
H -2.762 -0.088 -3.306
H -0.293 -0.240 1.022
H -2.613 -1.612 -2.412
O 2.037 -0.019 4.362
O -0.899 -0.438 -2.464
C -1.092 0.178 -1.302
N 1.548 -0.150 3.248
C 2.132 0.688 2.212
N 0.146 0.646 -0.805
C 0.381 0.356 0.418
C -2.102 -0.920 -3.076

Structure: COC(=O)/N=C/C=C\[N+](=O)[O-]